# Vibrations of N#CCNC(=O)[C@H](N)C=O, C5H7N3O2, calculated (gas phase, harmonic)

Frequencies (harmonic, cm-1): 24, 55, 62, 121, 203, 228, 277, 290, 326, 335, 343, 493, 554, 609, 669, 732, 743, 837, 878, 926, 950, 1008, 1056, 1138, 1154, 1199, 1254, 1278, 1304, 1379, 1386, 1396, 1479, 1558, 1654, 1751, 1781, 2299, 3017, 3036, 3074, 3127, 3495, 3572, 3610
Zero-point energy: 3.513 eV
Entropy at 298.15 K (vibrations below 60 cm^-1 counted as 60): 424.4 J/(mol K)
Rotational constants (GHz): 3.175, 0.647, 0.592